**Acidities of CC(C)N1CCC(C(C)(C)C)CC1=O, computed (gas phase, 298.15 K, from a machine-learned potential, ±2 kJ/mol)**

ion formed: atom, deprotonation enthalpy (kJ/mol)
- CC(C)N1CCC(C(C)(C)C)[CH-]C1=O: C, 1561